Computed positions (Å), relaxed positions (Å), forces (eV/Å, ±0.009) and work on the way back, half of force times distance (eV), a distorted molecule. Atoms in the order of the SMILES, hydrogens last

C#C/C=C/S[C@H](C=C)CN

atom,x (Å),y (Å),z (Å),x0 (Å),y0 (Å),z0 (Å),Fx (eV/Å),Fy (eV/Å),Fz (eV/Å),work (eV)
C1,-1.109,0.757,4.909,-1.148,0.741,4.894,-2.135,-0.998,-7.753,0.108
C2,-1.450,0.594,3.641,-1.476,0.666,3.734,4.049,1.446,14.702,0.683
C3,-1.893,0.471,2.465,-1.888,0.576,2.374,-1.192,0.252,-10.179,0.473
C4,-1.034,0.510,1.321,-1.005,0.502,1.365,1.699,-1.768,6.987,0.185
S5,-1.516,0.643,-0.195,-1.489,0.506,-0.307,0.471,-1.099,-4.284,0.322
C6,0.004,-0.381,-0.997,-0.046,-0.308,-1.078,-2.431,0.673,0.493,0.065
C7,1.094,0.522,-1.000,1.196,0.480,-0.842,7.245,-4.767,6.933,1.017
C8,2.300,0.110,-0.245,2.266,0.011,-0.200,-3.897,-1.617,-0.496,0.135
C9,-0.263,-0.572,-2.400,-0.366,-0.433,-2.574,-6.411,6.156,-4.229,1.126
N10,0.748,-0.983,-3.159,0.620,-1.170,-3.345,-11.785,-12.628,1.172,1.826
H11,-0.940,0.847,5.937,-0.851,0.807,5.911,0.292,0.050,0.682,0.003
H12,-2.918,0.581,2.135,-2.952,0.578,2.173,-0.516,-0.100,0.758,0.023
H13,0.039,0.246,1.656,0.061,0.493,1.559,-1.346,0.859,-1.201,0.150
H14,0.195,-1.359,-0.595,0.049,-1.306,-0.646,-0.103,-0.119,1.163,-0.025
H15,1.099,1.385,-1.445,1.189,1.496,-1.226,-0.438,4.668,-2.479,-0.032
H16,3.233,0.661,0.062,3.148,0.619,-0.056,-1.274,-0.497,-0.867,0.116
H17,2.131,-1.031,0.207,2.283,-0.994,0.199,0.901,3.235,-0.997,0.132
H18,-0.435,0.727,-2.867,-0.462,0.569,-2.997,0.009,-3.124,1.383,0.157
H19,-1.361,-0.958,-2.827,-1.334,-0.922,-2.693,2.829,0.410,1.673,0.158
H20,0.707,-2.125,-3.121,0.662,-2.133,-3.037,0.710,3.629,-0.537,-0.053
H21,1.512,-0.747,-3.373,1.542,-0.779,-3.206,13.322,5.337,-2.922,-0.130

Sum of the work: 6.439 eV. Energy above the relaxed shape: 7.055 eV